**Interaction energies (computed, gas phase, molecules kept rigid in the shapes that they have in contact, zero with the same shapes far apart, ±0.004 eV)**

C[C@@H](F)C=O and O=c1cc[nH]c(=O)[nH]1 (uracil), O···H:

| distance (Å) | interaction energy (eV) |
| --- | --- |
| 1.48 | -0.157 |
| 1.68 | -0.400 |
| 1.88 | -0.452 |
| 2.08 | -0.426 |
| 2.28 | -0.372 |
| 2.58 | -0.286 |
| 2.88 | -0.215 |
| 3.38 | -0.134 |
| 3.88 | -0.087 |
| 4.88 | -0.041 |
| 5.88 | -0.022 |
| 7.88 | -0.009 |

O=S=O (sulfur dioxide) and O=CC=O (glyoxal), S···O:

| distance (Å) | interaction energy (eV) |
| --- | --- |
| 2.45 | -0.067 |
| 2.65 | -0.166 |
| 2.85 | -0.190 |
| 3.05 | -0.175 |
| 3.25 | -0.152 |
| 3.55 | -0.114 |
| 3.85 | -0.083 |
| 4.35 | -0.048 |
| 4.85 | -0.030 |
| 5.85 | -0.012 |
| 6.85 | -0.006 |
| 8.85 | -0.002 |

c1ccncc1 (pyridine) and c1ccoc1 (furan), N···C:

| distance (Å) | interaction energy (eV) |
| --- | --- |
| 2.94 | -0.053 |
| 3.14 | -0.121 |
| 3.34 | -0.137 |
| 3.54 | -0.129 |
| 3.74 | -0.112 |
| 4.04 | -0.084 |
| 4.34 | -0.062 |
| 4.84 | -0.036 |
| 5.34 | -0.022 |
| 6.34 | -0.009 |
| 7.34 | -0.005 |
| 9.34 | -0.002 |